**Conformers of CS[C@@H]1COC(=O)[C@H]1CN, calculated (gas phase, atoms numbered as in the SMILES, hydrogens last, ±0.1 kcal/mol)**

| conformer | shape | relative energy (kcal/mol) |
| --- | --- | --- |
| 1 | C1-S2-C3-C4 -73°; C6-C8-C9-N10 55°; C8-C9-N10-H20 -79° | 0.00 |
| 2 | C1-S2-C3-C4 -148°; C6-C8-C9-N10 60°; C8-C9-N10-H20 -75° | 0.61 |
| 3 | C1-S2-C3-C4 71°; C6-C8-C9-N10 -72°; C8-C9-N10-H20 65° | 1.15 |
| 4 | C1-S2-C3-C4 58°; C6-C8-C9-N10 60°; C8-C9-N10-H20 -78° | 1.21 |
| 5 | C1-S2-C3-C4 -70°; C6-C8-C9-N10 -71°; C8-C9-N10-H20 -177° | 1.26 |